A relaxed molecule: computed positions (Å); atoms in no particular order

atom x y z
C1 -2.437 -0.450 -0.052
C2 2.513 -0.014 -1.924
H3 3.987 0.681 -3.130
C4 0.102 0.210 -0.467
H5 -3.354 0.239 1.811
H6 0.073 -1.938 -0.574
H7 0.276 0.651 2.886
C8 0.609 -1.037 -0.841
C9 -2.743 -0.590 1.456
H10 -0.695 -1.264 1.703
C11 -0.789 0.437 2.942
C12 0.833 1.338 -0.837
H13 -1.418 1.396 0.431
C14 2.020 1.235 -1.552
N15 3.736 -0.131 -2.593
H16 2.567 2.130 -1.823
H17 -2.185 -1.412 -0.497
Cl18 -1.607 2.022 3.120
C19 -1.250 -0.322 1.723
H20 -3.160 -1.530 1.811
H21 -3.166 0.054 -0.681
C22 1.792 -1.152 -1.556
H23 3.821 -0.968 -3.145
H24 0.466 2.319 -0.560
C25 -1.159 0.341 0.325
H26 -0.997 -0.113 3.856
H27 2.164 -2.131 -1.831

SMILES: Nc1ccc([C@H]2CC[C@@H]2CCl)cc1